**Calculated conformers (gas phase, atoms numbered as in the SMILES, hydrogens last, ±0.004 eV)**

CO[C@H](O)/C=C/C=O:

conformer: shape | ΔE (eV)
1: C1-O2-C3-O4 -67°; O2-C3-O4-H13 -65°; O2-C3-C5-C6 -2°; C5-C6-C7-O8 -179° | 0.000
2: C1-O2-C3-O4 -65°; O2-C3-O4-H13 -64°; O2-C3-C5-C6 141°; C5-C6-C7-O8 179° | 0.001
3: C1-O2-C3-O4 -69°; O2-C3-O4-H13 -62°; O2-C3-C5-C6 -130°; C5-C6-C7-O8 -179° | 0.039
4: C1-O2-C3-O4 63°; O2-C3-O4-H13 63°; O2-C3-C5-C6 133°; C5-C6-C7-O8 179° | 0.045
5: C1-O2-C3-O4 -66°; O2-C3-O4-H13 -68°; O2-C3-C5-C6 -1°; C5-C6-C7-O8 0° | 0.076

O=C(Nc1ccccc1)c1cc(Cc2ncsn2)no1:

1: O1-C2-N3-C4 0°; C2-N3-C4-C5 -178°; O1-C2-C10-C11 1°; C11-C12-C13-C14 59°; C12-C13-C14-N15 -65° | 0.000
2: O1-C2-N3-C4 0°; C2-N3-C4-C5 -2°; O1-C2-C10-C11 -1°; C11-C12-C13-C14 50°; C12-C13-C14-N15 81° | 0.016
3: O1-C2-N3-C4 -1°; C2-N3-C4-C5 180°; O1-C2-C10-C11 0°; C11-C12-C13-C14 -55°; C12-C13-C14-N15 -90° | 0.016
4: O1-C2-N3-C4 3°; C2-N3-C4-C5 178°; O1-C2-C10-C11 -161°; C11-C12-C13-C14 -60°; C12-C13-C14-N15 59° | 0.185

C=C/C=C(\C(N)=O)C(=O)C(=O)OC:

1: C1-C2-C3-C4 -179°; C3-C4-C5-N6 163°; C4-C5-N6-H18 12°; C3-C4-C8-O9 -173°; C4-C8-C10-O11 -80°; hydrogen bond N6-H···O9 1.91 Å | 0.000
2: C1-C2-C3-C4 -180°; C3-C4-C5-N6 -169°; C4-C5-N6-H18 -177°; C3-C4-C8-O9 173°; C4-C8-C10-O11 -72°; hydrogen bond N6-H···O9 1.90 Å | 0.002
3: C1-C2-C3-C4 180°; C3-C4-C5-N6 -161°; C4-C5-N6-H18 -176°; C3-C4-C8-O9 171°; C4-C8-C10-O11 -64°; hydrogen bond N6-H···O9 1.91 Å | 0.004
4: C1-C2-C3-C4 179°; C3-C4-C5-N6 -52°; C4-C5-N6-H18 -22°; C3-C4-C8-O9 -10°; C4-C8-C10-O11 -45° | 0.083
5: C1-C2-C3-C4 178°; C3-C4-C5-N6 -50°; C4-C5-N6-H18 -19°; C3-C4-C8-O9 -4°; C4-C8-C10-O11 131° | 0.156

C/N=C(\CCF)S(C)(=O)=O:

1: N2-C3-C4-C5 -87°; C3-C4-C5-F6 64°; N2-C3-S7-C8 5° | 0.000
2: N2-C3-C4-C5 -94°; C3-C4-C5-F6 64°; N2-C3-S7-C8 6° | 0.017
3: N2-C3-C4-C5 -82°; C3-C4-C5-F6 177°; N2-C3-S7-C8 3° | 0.052

COc1ncccc1OC(C)=O:

1: C1-O2-C3-N4 -4°; C7-C8-O9-C10 112°; C8-O9-C10-C11 171° | 0.000
2: C1-O2-C3-N4 -3°; C7-C8-O9-C10 113°; C8-O9-C10-C11 174° | 0.001
3: C1-O2-C3-N4 3°; C7-C8-O9-C10 112°; C8-O9-C10-C11 -9° | 0.176

C#CCCBC#CC:

1: C2-C3-C4-B5 180°; C3-C4-B5-C6 0° | 0.000
2: C2-C3-C4-B5 -69°; C3-C4-B5-C6 -13° | 0.012
3: C2-C3-C4-B5 -64°; C3-C4-B5-C6 164° | 0.033
4: C2-C3-C4-B5 64°; C3-C4-B5-C6 -162° | 0.033
5: C2-C3-C4-B5 180°; C3-C4-B5-C6 -180° | 0.038